Isomers (calculated, gas phase, 298.15 K):

C7H12N2O3 (±0.2 kcal/mol)

isomer: ΔH relative to the lowest isomer listed (kcal/mol)
CC(=O)C/C(CNC(C)=O)=N\O: 0.0
CC(=O)C/C(CNC(C)=O)=N/O: 1.0

C9H9BrO2S (±0.6 kcal/mol)

CSc1cccc(C(=O)OCBr)c1: 0.0
CSCOC(=O)c1cccc(Br)c1: 0.3
C=C[C@H](Br)OC(=O)Cc1cccs1: 18.3
S=C(COc1ccccc1)OCBr: 28.5
C=Cc1cccc(Br)c1S(C)(=O)=O: 32.9